Electron affinities of radicals, calculated (gas phase, 298.15 K, machine-learned potential, ±0.5 kcal/mol)

radical	anion	electron affinity (kcal/mol)
[CH2]C(=O)Nc1c[nH]cn1	[CH2-]C(=O)Nc1c[nH]cn1	37.7
CC(=O)[N]c1c[nH]cn1	CC(=O)[N-]c1c[nH]cn1	54.9
CC(=O)NC1=C[N]C=N1	CC(=O)Nc1c[n-]cn1	60.1